Conformers (calculated, isolated molecules, atoms numbered as in the SMILES, hydrogens last, ±0.004 eV)

OC[C@H]1CO[C@H](Cl)C[C@]1(CO)OC(F)(F)F:

conformer: shape, relative energy (eV)
1: H17-O1-C2-C3 -79°; O1-C2-C3-C4 -49°; C8-C9-C10-O11 -167°; C9-C10-O11-H28 56°; C8-C9-O12-C13 -35°; C2 on C3 equatorial; Cl7 on C6 equatorial; C10 on C9 axial; O12 on C9 equatorial; hydrogen bond O1-H···O11 1.89 Å, 0.000
2: H17-O1-C2-C3 -83°; O1-C2-C3-C4 52°; C8-C9-C10-O11 172°; C9-C10-O11-H28 76°; C8-C9-O12-C13 77°; C2 on C3 axial; Cl7 on C6 axial; C10 on C9 equatorial; O12 on C9 axial, 0.007
3: H17-O1-C2-C3 -34°; O1-C2-C3-C4 -178°; C8-C9-C10-O11 165°; C9-C10-O11-H28 88°; C8-C9-O12-C13 167°; C2 on C3 axial; Cl7 on C6 axial; C10 on C9 equatorial; O12 on C9 axial; hydrogen bond O1-H···O11 2.06 Å, 0.053
4: H17-O1-C2-C3 176°; O1-C2-C3-C4 66°; C8-C9-C10-O11 -52°; C9-C10-O11-H28 -63°; C8-C9-O12-C13 -35°; C2 on C3 equatorial; Cl7 on C6 equatorial; C10 on C9 axial; O12 on C9 equatorial, 0.100
5: H17-O1-C2-C3 -54°; O1-C2-C3-C4 -178°; C8-C9-C10-O11 -51°; C9-C10-O11-H28 -70°; C8-C9-O12-C13 -34°, 0.127

OC[C@H]1CO[C@H](Cl)C[C@@]1(CO)OC(F)(F)F:

1: H17-O1-C2-C3 176°; O1-C2-C3-C4 155°; C8-C9-C10-O11 -69°; C9-C10-O11-H28 -83°; C8-C9-O12-C13 -81°; C2 on C3 equatorial; Cl7 on C6 equatorial; C10 on C9 equatorial; O12 on C9 axial; hydrogen bond O11-H···O1 2.06 Å, 0.000
2: H17-O1-C2-C3 178°; O1-C2-C3-C4 60°; C8-C9-C10-O11 45°; C9-C10-O11-H28 -87°; C8-C9-O12-C13 -165°; C2 on C3 axial; Cl7 on C6 axial; C10 on C9 axial; O12 on C9 equatorial, 0.024
3: H17-O1-C2-C3 -174°; O1-C2-C3-C4 -67°; C8-C9-C10-O11 -178°; C9-C10-O11-H28 -76°; C8-C9-O12-C13 -73°; C2 on C3 axial; Cl7 on C6 axial; C10 on C9 axial; O12 on C9 equatorial, 0.073
4: H17-O1-C2-C3 -174°; O1-C2-C3-C4 154°; C8-C9-C10-O11 167°; C9-C10-O11-H28 71°; C8-C9-O12-C13 -76°; C2 on C3 equatorial; Cl7 on C6 equatorial; C10 on C9 equatorial; O12 on C9 axial; hydrogen bond O11-H···O1 1.84 Å, 0.094
5: H17-O1-C2-C3 -180°; O1-C2-C3-C4 61°; C8-C9-C10-O11 49°; C9-C10-O11-H28 -177°; C8-C9-O12-C13 -167°; C2 on C3 axial; Cl7 on C6 axial; C10 on C9 axial; O12 on C9 equatorial, 0.098

NC[C@H]1C[C@@H](S)OC1=O:

1: H10-N1-C2-C3 -78°; N1-C2-C3-C4 -60°; C4-C5-S6-H18 -169°, 0.000
2: H10-N1-C2-C3 -78°; N1-C2-C3-C4 -61°; C4-C5-S6-H18 46°, 0.005
3: H10-N1-C2-C3 -178°; N1-C2-C3-C4 172°; C4-C5-S6-H18 -171°, 0.027
4: H10-N1-C2-C3 65°; N1-C2-C3-C4 173°; C4-C5-S6-H18 48°, 0.047
5: H10-N1-C2-C3 60°; N1-C2-C3-C4 -62°; C4-C5-S6-H18 -171°, 0.055

C[C@H]1CCC[C@@H](N(C)C)C1:

1: C5-C6-N7-C8 72°; C1 on C2 equatorial; N7 on C6 equatorial, 0.000
2: C5-C6-N7-C8 180°; C1 on C2 equatorial; N7 on C6 equatorial, 0.004
3: C5-C6-N7-C8 -73°, 0.257
4: C5-C6-N7-C8 78°, 0.263

c1nnc2c(n1)C[C@H]1CCC[C@H]1N2:

1: differs in other angles, 0.000
2: differs in other angles, 0.054
3: differs in other angles, 0.065

CC(C)[C@H]1CCNCS1:

1: C1-C2-C4-C5 55°; C2 on C4 equatorial, 0.000
2: C1-C2-C4-C5 -55°; C2 on C4 equatorial, 0.005
3: C1-C2-C4-C5 47°; C2 on C4 axial, 0.055
4: C1-C2-C4-C5 -49°, 0.085
5: C1-C2-C4-C5 175°, 0.098